## Computed conformers of OCC[C@H](O)CC1CC1 (gas phase, atoms numbered as in the SMILES, hydrogens last, ±0.4 kJ/mol)

| conformer | shape | energy above the lowest (kJ/mol) |
| --- | --- | --- |
| 1 | H10-O1-C2-C3 -48°; O1-C2-C3-C4 75°; C2-C3-C4-O5 -57°; C3-C4-O5-H16 171°; C3-C4-C6-C7 178°; hydrogen bond O1-H···O5 1.98 Å | 0.0 |
| 2 | H10-O1-C2-C3 42°; O1-C2-C3-C4 -69°; C2-C3-C4-O5 60°; C3-C4-O5-H16 -170°; C3-C4-C6-C7 -178°; hydrogen bond O1-H···O5 1.96 Å | 0.3 |
| 3 | H10-O1-C2-C3 -174°; O1-C2-C3-C4 63°; C2-C3-C4-O5 -70°; C3-C4-O5-H16 42°; C3-C4-C6-C7 -178°; hydrogen bond O5-H···O1 1.95 Å | 0.9 |
| 4 | H10-O1-C2-C3 -176°; O1-C2-C3-C4 61°; C2-C3-C4-O5 -71°; C3-C4-O5-H16 43°; C3-C4-C6-C7 -68°; hydrogen bond O5-H···O1 1.96 Å | 2.1 |
| 5 | H10-O1-C2-C3 -48°; O1-C2-C3-C4 74°; C2-C3-C4-O5 -57°; C3-C4-O5-H16 178°; C3-C4-C6-C7 -66°; hydrogen bond O1-H···O5 1.98 Å | 2.4 |